# Computed dissociation curves (gas phase, molecules kept rigid in the shapes that they have in contact, zero with the same shapes far apart, from a machine-learned potential, ±0.4 kJ/mol)

## F[C@@H]1CO1 and c1ccccc1, C···C

| distance (Å) | interaction energy (kJ/mol) |
| --- | --- |
| 3.11 | -8.5 |
| 3.31 | -14.2 |
| 3.51 | -15.5 |
| 3.71 | -14.6 |
| 3.91 | -13.0 |
| 4.21 | -10.2 |
| 4.51 | -7.8 |
| 5.01 | -4.9 |
| 5.51 | -3.1 |
| 6.51 | -1.4 |
| 7.51 | -0.7 |
| 9.51 | -0.3 |

## O=C(Cl)CF and c1ccccc1, Cl···C

| distance (Å) | interaction energy (kJ/mol) |
| --- | --- |
| 3.31 | -11.5 |
| 3.51 | -20.8 |
| 3.71 | -23.0 |
| 3.91 | -21.7 |
| 4.11 | -19.2 |
| 4.41 | -15.0 |
| 4.71 | -11.4 |
| 5.21 | -7.1 |
| 5.71 | -4.5 |
| 6.71 | -2.0 |
| 7.71 | -1.0 |
| 9.71 | -0.3 |

## SC1C=CC=C1 and F, S···H

| distance (Å) | interaction energy (kJ/mol) |
| --- | --- |
| 1.80 | -9.4 |
| 2.00 | -25.3 |
| 2.20 | -28.8 |
| 2.40 | -27.0 |
| 2.60 | -23.2 |
| 2.90 | -17.2 |
| 3.20 | -12.4 |
| 3.70 | -7.0 |
| 4.20 | -4.1 |
| 5.20 | -1.6 |
| 6.20 | -0.6 |
| 8.20 | -0.2 |

## C[C@@](N)(O)CF and C, N···C

| distance (Å) | interaction energy (kJ/mol) |
| --- | --- |
| 3.35 | -2.6 |
| 3.55 | -5.7 |
| 3.75 | -6.4 |
| 3.95 | -6.0 |
| 4.15 | -5.2 |
| 4.45 | -3.8 |
| 4.75 | -2.7 |
| 5.25 | -1.5 |
| 5.75 | -0.9 |
| 6.75 | -0.3 |
| 7.75 | -0.2 |
| 9.75 | 0.0 |

## OCP and CC#N, H···N

| distance (Å) | interaction energy (kJ/mol) |
| --- | --- |
| 1.65 | -11.1 |
| 1.85 | -22.7 |
| 2.05 | -25.3 |
| 2.25 | -23.9 |
| 2.45 | -21.2 |
| 2.75 | -16.9 |
| 3.05 | -13.2 |
| 3.55 | -8.8 |
| 4.05 | -6.0 |
| 5.05 | -3.2 |
| 6.05 | -1.8 |
| 8.05 | -0.9 |

## CC(=S)C=O and C=C, S···C

| distance (Å) | interaction energy (kJ/mol) |
| --- | --- |
| 3.67 | -6.0 |
| 3.87 | -9.9 |
| 4.07 | -10.8 |
| 4.27 | -10.3 |
| 4.47 | -9.1 |
| 4.77 | -7.1 |
| 5.07 | -5.4 |
| 5.57 | -3.2 |
| 6.07 | -1.9 |
| 7.07 | -0.8 |
| 8.07 | -0.3 |
| 10.07 | -0.1 |